A relaxed molecule: computed positions (Å); atoms in the order of the SMILES, hydrogens last

{"atoms": ["C", "C", "C", "C", "C", "O", "C", "B", "O", "O", "H", "H", "H", "H", "H", "H", "H", "H", "H", "H", "H"],
 "positions": [[-0.867, 1.91, 1.263], [-0.38, 1.509, 0.088], [-1.248, 1.285, -1.114], [1.092, 1.242, -0.105], [1.33, -0.221, -0.415], [1.773, -0.577, -1.493], [0.94, -1.228, 0.63], [-0.109, -2.288, 0.053], [-1.09, -2.832, 0.822], [-0.035, -2.699, -1.231], [-0.219, 2.074, 2.114], [-1.923, 2.098, 1.396], [-1.165, 0.258, -1.478], [-2.293, 1.484, -0.887], [-0.937, 1.932, -1.935], [1.636, 1.499, 0.805], [1.488, 1.822, -0.939], [0.598, -0.743, 1.542], [1.841, -1.804, 0.866], [-1.115, -2.475, 1.709], [0.684, -2.246, -1.689]]}

Bonds of each atom but hydrogen, with their lengths:
C1: C2 1.334, H11 1.082, H12 1.081
C2: C1 1.334, C3 1.499, C4 1.508
C3: C2 1.499, H13 1.093, H14 1.088, H15 1.091
C4: C2 1.508, C5 1.514, H16 1.091, H17 1.090
C5: C4 1.514, O6 1.219, C7 1.503
O6: C5 1.219
C7: C5 1.503, B8 1.599, H18 1.088, H19 1.095
B8: C7 1.599, O9 1.360, O10 1.350
O9: B8 1.360, H20 0.956
O10: B8 1.350, H21 0.965

Double bonds: C1=C2, C5=O6

SMILES: C=C(C)CC(=O)CB(O)O